# Conformers (calculated, isolated molecules, atoms numbered as in the SMILES, hydrogens last, machine-learned potential, ±0.1 kcal/mol)

## CC(C)c1c[nH]c2cc(C3CC3)ccc12

conformer: shape | relative energy (kcal/mol)
1: C1-C2-C4-C5 118°; C8-C9-C10-C11 -145° | 0.00
2: C1-C2-C4-C5 118°; C8-C9-C10-C11 36° | 0.23
3: C1-C2-C4-C5 -62°; C8-C9-C10-C11 -145° | 0.74
4: C1-C2-C4-C5 -62°; C8-C9-C10-C11 125° | 1.49

## O=C(CC1CCC1)OCc1ccc([N+](=O)[O-])cc1

1: O1-C2-C3-C4 10°; C2-C3-C4-C5 71°; O1-C2-O8-C9 3°; C2-O8-C9-C10 84°; O8-C9-C10-C11 82° | 0.00
2: O1-C2-C3-C4 3°; C2-C3-C4-C5 -173°; O1-C2-O8-C9 2°; C2-O8-C9-C10 85°; O8-C9-C10-C11 -98° | 0.04
3: O1-C2-C3-C4 -79°; C2-C3-C4-C5 -174°; O1-C2-O8-C9 -1°; C2-O8-C9-C10 -85°; O8-C9-C10-C11 -81° | 0.45
4: O1-C2-C3-C4 113°; C2-C3-C4-C5 -62°; O1-C2-O8-C9 0°; C2-O8-C9-C10 86°; O8-C9-C10-C11 -96° | 0.50
5: O1-C2-C3-C4 10°; C2-C3-C4-C5 70°; O1-C2-O8-C9 1°; C2-O8-C9-C10 -179°; O8-C9-C10-C11 25° | 0.76

## COc1ccc(C[C@](N)(O)C(C)=O)cc1

1: C1-O2-C3-C4 180°; C5-C6-C7-C8 77°; C6-C7-C8-N9 56°; C7-C8-N9-H23 -52°; C7-C8-O10-H25 -105°; hydrogen bond O10-H···O13 1.97 Å | 0.00
2: C1-O2-C3-C4 -1°; C5-C6-C7-C8 -74°; C6-C7-C8-N9 -169°; C7-C8-N9-H23 -52°; C7-C8-O10-H25 -116°; hydrogen bond O10-H···O13 1.94 Å | 0.18
3: C1-O2-C3-C4 179°; C5-C6-C7-C8 -96°; C6-C7-C8-N9 -69°; C7-C8-N9-H23 -58°; C7-C8-O10-H25 -90°; hydrogen bond O10-H···O13 2.06 Å | 1.08
4: C1-O2-C3-C4 179°; C5-C6-C7-C8 -99°; C6-C7-C8-N9 51°; C7-C8-N9-H23 -30°; C7-C8-O10-H25 147° | 1.17
5: C1-O2-C3-C4 -179°; C5-C6-C7-C8 -80°; C6-C7-C8-N9 -175°; C7-C8-N9-H23 178°; C7-C8-O10-H25 73° | 1.92

## CC(=O)Nc1cc(C(=O)O)[nH]n1

1: C1-C2-N4-C5 -179°; C2-N4-C5-C6 -1°; C6-C7-C8-O9 -180°; C7-C8-O10-H18 180° | 0.00
2: C1-C2-N4-C5 -179°; C2-N4-C5-C6 1°; C6-C7-C8-O9 0°; C7-C8-O10-H18 180° | 1.24
3: C1-C2-N4-C5 1°; C2-N4-C5-C6 -1°; C6-C7-C8-O9 180°; C7-C8-O10-H18 180° | 3.61
4: C1-C2-N4-C5 180°; C2-N4-C5-C6 0°; C6-C7-C8-O9 180°; C7-C8-O10-H18 0° | 3.68
5: C1-C2-N4-C5 0°; C2-N4-C5-C6 180°; C6-C7-C8-O9 -180°; C7-C8-O10-H18 180° | 3.78